Computed electron affinities of radicals (gas phase, 298.15 K, machine-learned potential, ±2 kJ/mol)

radical: anion, electron affinity (kJ/mol)
CC1CSC(N(C)C2=N[N]C=N2)C1: CC1CSC(N(C)c2nc[n-]n2)C1, 249
[NH]C(=O)C1COC(N)C1: [NH-]C(=O)C1COC(N)C1, 301
NC(=O)[C]1COC(N)C1: NC(=O)[C-]1COC(N)C1, 157
CC(O)COP([O])(=O)O: CC(O)COP(=O)([O-])O, 449
[CH2]C(=O)C(=C(C=NO)n1nnnc1C(C)(C)C)n1nnnc1C#N: [CH2-]C(=O)C(=C(C=NO)n1nnnc1C(C)(C)C)n1nnnc1C#N, 340
CC(=O)C(=C(C=N[O])n1nnnc1C(C)(C)C)n1nnnc1C#N: CC(=O)C(=C(C=N[O-])n1nnnc1C(C)(C)C)n1nnnc1C#N, 370